# Reaction thermochemistry, computed (isolated molecules, 298.15 K, from a machine-learned potential, ±3 kJ/mol)

{"reaction": "ON=Cn1cnnc1 + chlorine, ClCl ⇌ ON=Cn1cnnc1Cl + hydrogen chloride, Cl", "type": "chlorination of the aromatic ring", "delta_h_kj_per_mol": -107.7, "gibbs_energy_of_reaction_kj_per_mol": -105.0}
{"reaction": "ON=Cn1cnnc1 + hydrogen, [H][H] ⇌ ONCn1cnnc1", "type": "hydrogenation of the C=N bond", "delta_h_kj_per_mol": -68.0, "gibbs_energy_of_reaction_kj_per_mol": -33.0}
{"reaction": "OCC1CCC(F)C1 + chlorine, ClCl ⇌ OC(Cl)C1CCC(F)C1 + hydrogen chloride, Cl", "type": "chlorination of a saturated carbon", "delta_h_kj_per_mol": -145.5, "gibbs_energy_of_reaction_kj_per_mol": -144.4}
{"reaction": "OCC1CCC(F)C1 ⇌ C=C1CCC(F)C1 + water, O", "type": "loss of water", "delta_h_kj_per_mol": 30.0, "gibbs_energy_of_reaction_kj_per_mol": -19.3}
{"reaction": "CS(=O)(=O)CC(N)=S + chlorine, ClCl ⇌ CS(=O)(=O)C(Cl)C(N)=S + hydrogen chloride, Cl", "type": "chlorination of a saturated carbon", "delta_h_kj_per_mol": -91.2, "gibbs_energy_of_reaction_kj_per_mol": -89.1}
{"reaction": "CC1CCCC(Cl)N1 + chlorine, ClCl ⇌ CC1(Cl)CCCC(Cl)N1 + hydrogen chloride, Cl", "type": "chlorination of a saturated carbon", "delta_h_kj_per_mol": -136.1, "gibbs_energy_of_reaction_kj_per_mol": -132.3}
{"reaction": "CC1CCCC(Cl)N1 + water, O ⇌ CC1CCCC(O)N1 + hydrogen chloride, Cl", "type": "exchange of chlorine for hydroxyl", "delta_h_kj_per_mol": 24.2, "gibbs_energy_of_reaction_kj_per_mol": 26.5}